## Computed electron affinities of radicals (gas phase, 298.15 K, ±2 kJ/mol)

| radical | anion | electron affinity (kJ/mol) |
| --- | --- | --- |
| [O]N=Cc1cocc1CF | [O-]N=Cc1cocc1CF | 196.1 |
| O=C(CCl)[C](O)c1ccccc1 | O=C(CCl)[C-](O)c1ccccc1 | 202.7 |
| O=C([CH]Cl)C(O)c1ccccc1 | O=C([CH-]Cl)C(O)c1ccccc1 | 249.5 |
| [O]C(C(=O)CCl)c1ccccc1 | O=C(CCl)C([O-])c1ccccc1 | 290.3 |
| [O]C(=O)c1ncccc1-c1ccccc1 | O=C([O-])c1ncccc1-c1ccccc1 | 357.5 |